**Isomers (calculated, isolated molecules, 298.15 K)**

C11H18N6O4S2 (±0.014 eV):

{"isomer": "CO[C@@]12C[C@@]3(S(N)(=O)=O)N[C@@]13CC[C@@H](Nc1nnsn1)CCO2", "relative_enthalpy_ev": 0.000}
{"isomer": "CO[C@@]12C[C@@]3(S(N)(=O)=O)N[C@@]13CC[C@H](Nc1nnsn1)CCO2", "relative_enthalpy_ev": 0.123}

C12H10N2O2 (±0.03 eV):

{"isomer": "O=C(COc1cnccn1)c1ccccc1", "relative_enthalpy_ev": 1.498}
{"isomer": "O=C(O)c1ccc(Cc2ccccc2)nn1", "relative_enthalpy_ev": 1.158}
{"isomer": "N#CCC=C=CCc1ccc([N+](=O)[O-])cc1", "relative_enthalpy_ev": 5.302}
{"isomer": "CC(=O)NC(=C=O)Cc1ccc(C#N)cc1", "relative_enthalpy_ev": 1.598}
{"isomer": "O=[N+]([O-])c1cncc(Cc2ccccc2)c1", "relative_enthalpy_ev": 3.623}
{"isomer": "CC(=O)Nc1ccc2ccc(C=O)cc2n1", "relative_enthalpy_ev": 0.000}

C8H11N (±0.008 eV):

{"isomer": "CC/C=C(/C#N)C1CC1", "relative_enthalpy_ev": 0.060}
{"isomer": "CC/C=C(\\C#N)C1CC1", "relative_enthalpy_ev": 0.000}